**Conformers (computed, isolated molecules, atoms numbered as in the SMILES, hydrogens last, ±0.004 eV)**

**C#CC[C@H](O)[C@@H](O)CC(=C)C**

conformer,shape,energy above the lowest (eV)
1,C2-C3-C4-O5 74°; C3-C4-O5-H16 -168°; C3-C4-C6-O7 178°; C4-C6-O7-H18 169°; C4-C6-C8-C9 -178°; hydrogen bond O5-H···O7 2.19 Å,0.000
2,C2-C3-C4-O5 -54°; C3-C4-O5-H16 48°; C3-C4-C6-O7 63°; C4-C6-O7-H18 50°; C4-C6-C8-C9 171°; hydrogen bond O7-H···O5 2.23 Å,0.034
3,C2-C3-C4-O5 -57°; C3-C4-O5-H16 55°; C3-C4-C6-O7 171°; C4-C6-O7-H18 -42°; C4-C6-C8-C9 75°; hydrogen bond O7-H···O5 2.08 Å,0.046
4,C2-C3-C4-O5 -158°; C3-C4-O5-H16 -167°; C3-C4-C6-O7 172°; C4-C6-O7-H18 174°; C4-C6-C8-C9 -179°; hydrogen bond O5-H···O7 2.11 Å,0.058
5,C2-C3-C4-O5 -62°; C3-C4-O5-H16 55°; C3-C4-C6-O7 -64°; C4-C6-O7-H18 173°; C4-C6-C8-C9 174°,0.069

**C[C@H](CC(C)(C)C)c1ccc2c(c1)CCCC2**

conformer,shape,energy above the lowest (eV)
1,C1-C2-C3-C4 172°; C2-C3-C4-C5 -168°; C1-C2-C8-C9 64°,0.000
2,C1-C2-C3-C4 171°; C2-C3-C4-C5 -49°; C1-C2-C8-C9 66°,0.001
3,C1-C2-C3-C4 171°; C2-C3-C4-C5 73°; C1-C2-C8-C9 -114°,0.002
4,C1-C2-C3-C4 96°; C2-C3-C4-C5 -176°; C1-C2-C8-C9 -120°,0.074
5,C1-C2-C3-C4 63°; C2-C3-C4-C5 43°; C1-C2-C8-C9 58°,0.093